# Bond dissociation enthalpy by substituent (calculated, gas phase, 298.15 K, machine-learned potential, ±0.6 kcal/mol)

substituent: molecule, product, bond dissociation enthalpy (kcal/mol)
dimethylamino: CN(C)CNS(=O)(=O)c1cccc(CO)c1, CN(C)CNS(=O)(=O)c1cc[c]c(CO)c1 + [H], 112.8
isopropyl: CC(C)CNS(=O)(=O)c1cccc(CO)c1, CC(C)CNS(=O)(=O)c1cc[c]c(CO)c1 + [H], 112.8
chloro: O=S(=O)(NCCl)c1cccc(CO)c1, O=S(=O)(NCCl)c1cc[c]c(CO)c1 + [H], 112.9
tert-butyl: CC(C)(C)CNS(=O)(=O)c1cccc(CO)c1, CC(C)(C)CNS(=O)(=O)c1cc[c]c(CO)c1 + [H], 112.9
formyl: O=CCNS(=O)(=O)c1cccc(CO)c1, O=CCNS(=O)(=O)c1cc[c]c(CO)c1 + [H], 113.1
carbamoyl: NC(=O)CNS(=O)(=O)c1cccc(CO)c1, NC(=O)CNS(=O)(=O)c1cc[c]c(CO)c1 + [H], 113.2
methoxy: COCNS(=O)(=O)c1cccc(CO)c1, COCNS(=O)(=O)c1cc[c]c(CO)c1 + [H], 113.7
hydroxy: O=S(=O)(NCO)c1cccc(CO)c1, O=S(=O)(NCO)c1cc[c]c(CO)c1 + [H], 113.9